## Calculated enthalpies of isomers (gas phase, 298.15 K)

### C7H7NO3 (±2 kJ/mol)

isomer: ΔH relative to the lowest isomer listed (kJ/mol)
O=C/C(Cc1ccco1)=N/O: 217
C=C(C#N)CO/C=C/C(=O)O: 89
COC(=O)C(=C=O)CCC#N: 46
N#CCC(=C=O)CCC(=O)O: 35
N=C(Cc1ccco1)C(=O)O: 15
N=C(CC(=O)O)c1ccco1: 0

### C7H10BNO (±1.9 kJ/mol)

NCBOc1ccccc1: 11
NBCOc1ccccc1: 0

### C6H9NO2 (±1.7 kJ/mol)

O=[N+]([O-])[C@H]1CC[C@@H]2C[C@@H]21: 245
CCc1cc(OC)on1: 102
CCc1cc(CO)on1: 78
C=C[C@H]1C[C@@H](C(=O)O)N1: 27
Cc1c[nH]cc1OCO: 0

### C18H19NO3 (±1.3 kJ/mol)

O/N=C\[C@H]1Cc2cccc([C@@H](O)COc3ccccc3)c2C1: 3
O/N=C\[C@H]1Cc2cccc([C@H](O)COc3ccccc3)c2C1: 2
O/N=C/[C@H]1Cc2cccc([C@H](O)COc3ccccc3)c2C1: 1
O/N=C/[C@H]1Cc2cccc([C@@H](O)COc3ccccc3)c2C1: 0

### C13H15NO3 (±1.1 kJ/mol)

CC(=O)Nc1cccc(/C=C\COC(C)=O)c1: 3
CC(=O)Nc1cccc(/C=C/COC(C)=O)c1: 0

### C10H19NO2 (±1 kJ/mol)

CC(=O)O[C@@H]1CC[C@H](N(C)C)CC1: 1
CC(=O)O[C@@H]1CC[C@@H](N(C)C)CC1: 0

### C5H10O4S (±0.8 kJ/mol)

CS(=O)(=O)CO/C=C/CO: 6
CS(=O)(=O)CO/C=C\CO: 0

### C7H13NO2Si (±2 kJ/mol)

C[Si](C)(C)c1cc(CO)no1: 109
CN(C)[SiH2]OCc1ccco1: 25
C[Si](C)(C)CC(=O)[C@H](O)C#N: 0